Conformers (calculated, gas phase, atoms numbered as in the SMILES, hydrogens last, ±0.1 kcal/mol)

CN(C)COC(=O)NCN:

conformer	shape	energy above the lowest (kcal/mol)
1	C1-N2-C4-O5 65°; N2-C4-O5-C6 -180°; C4-O5-C6-O7 0°; O5-C6-N8-C9 -172°; C6-N8-C9-N10 66°	0.00
2	C1-N2-C4-O5 -62°; N2-C4-O5-C6 -100°; C4-O5-C6-O7 -4°; O5-C6-N8-C9 -168°; C6-N8-C9-N10 70°	0.26
3	C1-N2-C4-O5 68°; N2-C4-O5-C6 -102°; C4-O5-C6-O7 -1°; O5-C6-N8-C9 -9°; C6-N8-C9-N10 -69°	0.51
4	C1-N2-C4-O5 -65°; N2-C4-O5-C6 175°; C4-O5-C6-O7 0°; O5-C6-N8-C9 167°; C6-N8-C9-N10 -73°	1.11
5	C1-N2-C4-O5 -66°; N2-C4-O5-C6 177°; C4-O5-C6-O7 2°; O5-C6-N8-C9 -10°; C6-N8-C9-N10 -68°	1.16

CN(C)COC(=O)NCO:

conformer	shape	energy above the lowest (kcal/mol)
1	C1-N2-C4-O5 65°; N2-C4-O5-C6 180°; C4-O5-C6-O7 0°; O5-C6-N8-C9 -171°; C6-N8-C9-O10 64°	0.00
2	C1-N2-C4-O5 66°; N2-C4-O5-C6 -171°; C4-O5-C6-O7 0°; O5-C6-N8-C9 -170°; C6-N8-C9-O10 64°	0.03
3	C1-N2-C4-O5 65°; N2-C4-O5-C6 178°; C4-O5-C6-O7 3°; O5-C6-N8-C9 -11°; C6-N8-C9-O10 -67°	1.86
4	C1-N2-C4-O5 -165°; N2-C4-O5-C6 -107°; C4-O5-C6-O7 -1°; O5-C6-N8-C9 170°; C6-N8-C9-O10 -64°	3.12